Proton affinities, calculated (isolated molecules, 298.15 K, from a machine-learned potential, ±0.02 eV)

CS(=O)CP

| ion formed | atom | proton affinity (eV) |
| --- | --- | --- |
| CS(=[OH+])CP | O | 9.183 |
| CS(=O)C[PH3+] | P | 8.835 |

COC(=O)CC(=O)C(=O)Cc1cccs1

| ion formed | atom | proton affinity (eV) |
| --- | --- | --- |
| COC(=[OH+])CC(=O)C(=O)Cc1cccs1 | O | 8.945 |

CC(=O)CCC(=O)C(O)C(F)(F)F

| ion formed | atom | proton affinity (eV) |
| --- | --- | --- |
| CC(=[OH+])CCC(=O)C(O)C(F)(F)F | O | 8.730 |

CS(=O)C1C=CC=CC=C1

| ion formed | atom | proton affinity (eV) |
| --- | --- | --- |
| CS(=[OH+])C1C=CC=CC=C1 | O | 9.548 |

O=C(O)c1c[nH]c(CO)n1

| ion formed | atom | proton affinity (eV) |
| --- | --- | --- |
| O=C(O)c1c[nH]c(CO)[nH+]1 | N | 9.751 |
| OCc1nc(C(O)=[OH+])c[nH]1 | O | 9.154 |
| O=C([OH2+])c1c[nH]c(CO)n1 | O | 8.277 |

O=CCC1CCC1

| ion formed | atom | proton affinity (eV) |
| --- | --- | --- |
| [OH+]=CCC1CCC1 | O | 8.335 |